# Effects of one substituent (computed, gas phase, 298.15 K, machine-learned potential, ±0.5 kcal/mol)

## Bond dissociation enthalpy

substituent	molecule	product	bond dissociation enthalpy (kcal/mol)
methyl	CCNC(=O)C(N)C=O	CCNC(=O)C([NH])C=O + [H]	101.9
tert-butyl	CC(C)(C)CNC(=O)C(N)C=O	CC(C)(C)CNC(=O)C([NH])C=O + [H]	102.0
vinyl	C=CCNC(=O)C(N)C=O	C=CCNC(=O)C([NH])C=O + [H]	102.1
ethynyl	C#CCNC(=O)C(N)C=O	C#CCNC(=O)C([NH])C=O + [H]	102.2
methylthio	CSCNC(=O)C(N)C=O	CSCNC(=O)C([NH])C=O + [H]	102.3
acetoxy	CC(=O)OCNC(=O)C(N)C=O	CC(=O)OCNC(=O)C([NH])C=O + [H]	102.3
mercapto	NC(C=O)C(=O)NCS	[NH]C(C=O)C(=O)NCS + [H]	102.3
chloro	NC(C=O)C(=O)NCCl	[NH]C(C=O)C(=O)NCCl + [H]	102.4
trifluoromethoxy	NC(C=O)C(=O)NCOC(F)(F)F	[NH]C(C=O)C(=O)NCOC(F)(F)F + [H]	102.4
trifluoromethyl	NC(C=O)C(=O)NCC(F)(F)F	[NH]C(C=O)C(=O)NCC(F)(F)F + [H]	102.5
carbamoyl	NC(=O)CNC(=O)C(N)C=O	[NH]C(C=O)C(=O)NCC(N)=O + [H]	102.5
methoxycarbonyl	COC(=O)CNC(=O)C(N)C=O	COC(=O)CNC(=O)C([NH])C=O + [H]	102.5

substituent	molecule	product	bond dissociation enthalpy (kcal/mol)
dimethylphosphino	CP(C)N(CO)C(=O)O	CP(C)N([C]=O)CO + [OH]	107.2
phenyl	O=C(O)N(CO)c1ccccc1	O=[C]N(CO)c1ccccc1 + [OH]	108.3
nitro	O=C(O)N(CO)[N+](=O)[O-]	O=[C]N(CO)[N+](=O)[O-] + [OH]	108.3
4-fluorophenyl	O=C(O)N(CO)c1ccc(F)cc1	O=[C]N(CO)c1ccc(F)cc1 + [OH]	108.6
2-oxopropyl	CC(=O)CN(CO)C(=O)O	CC(=O)CN([C]=O)CO + [OH]	108.7
4-aminophenyl	Nc1ccc(N(CO)C(=O)O)cc1	Nc1ccc(N([C]=O)CO)cc1 + [OH]	108.7
methoxymethyl	COCN(CO)C(=O)O	COCN([C]=O)CO + [OH]	109.1
difluoromethyl	O=C(O)N(CO)C(F)F	O=[C]N(CO)C(F)F + [OH]	109.5
H	O=C(O)NCO	O=[C]NCO + [OH]	110.6

## Deprotonation enthalpy

substituent	molecule	product	deprotonation enthalpy (kcal/mol)
bromo	O=CCNC(=O)NCBr	O=C[CH-]NC(=O)NCBr	338.1
fluoro	O=CCNC(=O)NCF	O=C[CH-]NC(=O)NCF	341.2
methylthio	CSCNC(=O)NCC=O	CSCNC(=O)N[CH-]C=O	341.4
benzyl	O=CCNC(=O)NCCc1ccccc1	O=C[CH-]NC(=O)NCCc1ccccc1	343.5
tert-butyl	CC(C)(C)CNC(=O)NCC=O	CC(C)(C)CNC(=O)N[CH-]C=O	344.2
ethyl	CCCNC(=O)NCC=O	CCCNC(=O)N[CH-]C=O	345.4
cyclopropyl	O=CCNC(=O)NCC1CC1	O=C[CH-]NC(=O)NCC1CC1	345.8
cyano	N#CCNC(=O)NCC=O	N#CCNC(=O)N[CH-]C=O	346.7
acetyl	CC(=O)CNC(=O)NCC=O	CC(=O)CNC(=O)N[CH-]C=O	350.4
methoxy	COCNC(=O)NCC=O	COCNC(=O)N[CH-]C=O	350.6
vinyl	C=CCNC(=O)NCC=O	C=CCNC(=O)N[CH-]C=O	352.6
isopropyl	CC(C)CNC(=O)NCC=O	CC(C)CNC(=O)N[CH-]C=O	353.4